## Calculated bonds broken and formed (gas phase, 298.15 K, bond dissociation enthalpies in kJ/mol, ±2 kJ/mol)

CC(=O)c1cccnc1 (3-acetylpyridine) + ClCl (chlorine) → Cl (hydrogen chloride) + CC(=O)c1cnccc1Cl: ΔH -104.2 kJ/mol
  broken: H-C in CC(=O)c1cccnc1 (3-acetylpyridine) 467.9, Cl-Cl in ClCl (chlorine) 242.0
  formed: H-Cl in Cl (hydrogen chloride) 431.1, C-Cl in CC(=O)c1cnccc1Cl 383.0